Geometry (calculated, gas phase, Å, at the energy minimum):

C=CC[C@H]1C=CCC[C@@H]1Cc1ccccc1, C16H20:

Rotational constants (GHz): 0.831, 0.339, 0.279

36
C16H20
C 0.285 -1.286 -0.042
H 2.921 0.565 2.477
H -1.663 -0.696 1.909
C 0.402 1.318 2.805
C -0.029 0.009 0.713
H 0.155 0.849 0.033
C -1.879 -1.569 -3.757
C 0.883 0.189 1.931
C -0.797 1.894 2.699
H 3.543 0.576 -0.928
C -1.491 0.070 1.145
H 0.658 0.148 -2.301
H 0.847 -0.736 2.521
H 2.195 2.540 0.997
C -0.147 -0.568 -2.411
C 3.164 1.516 -0.544
H 1.355 -1.332 -0.252
H -2.813 1.418 2.198
H 3.297 2.393 -1.161
H 2.771 -0.484 1.083
C -0.467 -1.405 -1.339
H -1.914 2.172 0.905
H -2.142 -0.163 0.302
C 2.359 0.411 1.551
C -0.846 -0.647 -3.609
H 0.048 -2.139 0.601
C -2.205 -2.407 -2.698
H 1.097 1.680 3.556
H -2.422 -1.632 -4.689
C -1.834 1.440 1.715
H -1.761 -2.980 -0.678
H -3.004 -3.128 -2.804
C 2.568 1.584 0.646
H -0.583 0.006 -4.429
H -1.046 2.721 3.353
C -1.503 -2.323 -1.499

C=CC[C@H]1C=CCC[C@H]1Cl, C9H13Cl:

Rotational constants (GHz): 1.878, 0.857, 0.710

23
C9H13Cl
H -1.495 0.135 1.511
Cl -0.927 1.816 -0.521
H 1.068 -1.112 0.461
C 0.051 1.524 3.118
C 0.982 0.413 -1.836
H -1.275 -2.289 -0.133
H -0.803 0.473 -3.047
C -0.808 -1.339 -1.939
C 0.108 -0.610 0.276
C -0.081 -0.266 -2.693
C 0.481 0.690 -0.429
H -0.797 -1.391 2.044
C -0.722 -1.492 -0.617
C 0.328 0.328 2.602
H 0.726 2.012 3.806
H -1.447 -2.004 -2.507
C -0.556 -0.403 1.641
H 1.219 1.234 0.155
H 1.259 -0.163 2.872
H 1.850 -0.245 -1.739
H 1.319 1.338 -2.301
H -0.862 2.043 2.859
H 0.384 -0.691 -3.584